# Calculated proton affinities (isolated molecules, 298.15 K, from a machine-learned potential, ±1.9 kJ/mol)

## O=C(O)C=C(O)CF

ion formed: atom | proton affinity (kJ/mol)
- OC(=[OH+])C=C(O)CF: O | 824

## O=CC=C(O)CC(=O)O

- O=C(O)CC(O)=CC=[OH+]: O | 875

## OC(=CC1CCC1)CS

- OC(=CC1CCC1)C[SH2+]: S | 814
- [OH2+]C(=CC1CCC1)CS: O | 789

## OC(=CCl)CBr

- [OH2+]C(=CCl)CBr: O | 731

## OC(=CF)C[SiH3]

- [OH2+]C(=CF)C[SiH3]: O | 731

## OC=C(O)CO

- OC=C(O)C[OH2+]: O | 796
- OCC(O)=C[OH2+]: O | 785
- OC=C([OH2+])CO: O | 782

## OCC=C(O)CC1CO1

- OC(=CC[OH2+])CC1CO1: O | 884
- OCC=C(O)CC1C[OH+]1: O | 883
- OCC=C([OH2+])CC1CO1: O | 875

## OCCC=C(O)CS

- OC(=CCC[OH2+])CS: O | 862
- OCCC=C(O)C[SH2+]: S | 829

## OCCCC(O)=CBr

- OC(=CBr)CCC[OH2+]: O | 851

## C#CC=C=CCS(C)=O

- C#CC=C=CCS(C)=[OH+]: O | 905

## C#CCC=C=CC=O

- C#CCC=C=CC=[OH+]: O | 826